Computed geometry and vibrations of COc1ccccc1CC[C@H](OC)c1cnncn1, C14H17N3O2 (isolated molecules, Å, at the energy minimum)

Vibrational wavenumbers, cm⁻¹: 21, 28, 39, 49, 86, 97, 119, 130, 153, 176, 228, 234, 248, 265, 282, 296, 336, 361, 381, 458, 472, 489, 498, 535, 568, 579, 609, 643, 704, 744, 747, 765, 803, 811, 834, 864, 904, 935, 938, 955, 989, 992, 995, 1008, 1051, 1066, 1072, 1082, 1095, 1139, 1142, 1162, 1178, 1183, 1187, 1190, 1212, 1225, 1233, 1237, 1270, 1284, 1311, 1318, 1319, 1334, 1349, 1374, 1383, 1397, 1471, 1475, 1479, 1485, 1485, 1498, 1503, 1506, 1515, 1517, 1537, 1570, 1599, 1637, 1651, 3003, 3012, 3023, 3044, 3059, 3065, 3092, 3103, 3118, 3143, 3157, 3173, 3188, 3204, 3205, 3210, 3221
Zero-point energy: 186.0 kcal/mol
Entropy at 298.15 K (vibrations below 60 cm^-1 counted as 60): 564.9 J/(mol K)
Rotational constants (GHz): 0.643, 0.230, 0.197

36
COc1ccccc1CC[C@H](OC)c1cnncn1 C14H17N3O2
C -1.41 -3.39 -1.47
C -1.63 0.19 -0.90
C -1.91 -1.18 -0.78
C -2.35 1.08 -0.12
H 0.38 0.28 0.79
H 1.04 -0.73 -1.33
C -3.34 0.64 0.77
H -2.44 -3.63 -1.76
H -3.11 -2.69 0.19
O 0.85 2.20 0.19
C 0.87 0.34 -1.30
N 4.76 1.05 0.90
C -2.89 -1.63 0.10
C -0.54 0.67 -1.82
C 3.97 -1.04 1.33
H -4.36 -1.07 1.55
H -2.14 2.13 -0.21
N 5.00 -0.20 1.31
H 4.20 -2.04 1.66
H -1.23 -3.76 -0.46
H 1.45 2.46 2.17
C 3.53 1.38 0.54
H -0.64 1.74 -1.94
C 0.60 2.65 1.51
H -0.73 -3.87 -2.16
O -1.16 -2.00 -1.57
H -0.65 0.21 -2.80
C 2.48 0.46 0.58
C 1.08 0.81 0.13
H 3.37 2.40 0.22
N 2.70 -0.78 0.99
H -0.29 2.15 1.92
H -3.89 1.35 1.36
H 0.42 3.72 1.45
C -3.60 -0.72 0.87
H 1.61 0.83 -1.94